## Reaction energies, computed (gas phase, 298.15 K, from a machine-learned potential, ±3 kJ/mol)

reaction	type	reaction enthalpy (kJ/mol)	Gibbs energy of reaction (kJ/mol)
CN1CCN(C#N)CC1 + ClCl (chlorine) = CN1CCN(C#N)C(Cl)C1 + Cl (hydrogen chloride)	chlorination of a saturated carbon	-127.1	-124.7